Bond strengths, calculated (isolated molecules, 298.15 K, ±0.02 eV)

**CC(=O)CC(=NO)c1ccc(Cl)cc1**

bond: radicals formed | bond dissociation enthalpy (eV)
N-O: CC(=O)CC(=[N])c1ccc(Cl)cc1 + [OH] | 2.758
C-C: C[C]=O + [CH2]C(=NO)c1ccc(Cl)cc1 | 3.103
O-H: CC(=O)CC(=N[O])c1ccc(Cl)cc1 + [H] | 3.661
C-C: [CH3] + O=[C]CC(=NO)c1ccc(Cl)cc1 | 3.728
C-H: CC(=O)[CH]C(=NO)c1ccc(Cl)cc1 + [H] | 3.867
C-C: [CH2]C(C)=O + ON=[C]c1ccc(Cl)cc1 | 3.883
C-H: [CH2]C(=O)CC(=NO)c1ccc(Cl)cc1 + [H] | 4.160
C-Cl: CC(=O)CC(=NO)c1cc[c]cc1 + [Cl] | 4.213
C-C: CC(=O)C[C]=NO + Clc1cc[c]cc1 | 4.876
C-H: CC(=O)CC(=NO)c1[c]cc(Cl)cc1 + [H] | 4.897
C-H: CC(=O)CC(=NO)c1c[c]c(Cl)cc1 + [H] | 4.962

**CC(=O)CC(Cc1ccc(Cl)cc1)=NO**

N-O: CC(=O)CC(=[N])Cc1ccc(Cl)cc1 + [OH] | 2.711
C-C: C[C]=O + [CH2]C(Cc1ccc(Cl)cc1)=NO | 3.101
O-H: CC(=O)CC(Cc1ccc(Cl)cc1)=N[O] + [H] | 3.689
C-H: CC(=O)CC([CH]c1ccc(Cl)cc1)=NO + [H] | 3.703
C-H: CC(=O)[CH]C(Cc1ccc(Cl)cc1)=NO + [H] | 3.706
C-C: [CH3] + O=[C]CC(Cc1ccc(Cl)cc1)=NO | 3.721
C-C: CC(=O)C[C]=NO + [CH2]c1ccc(Cl)cc1 | 3.747
C-C: [CH2]C(CC(C)=O)=NO + Clc1cc[c]cc1 | 4.009
C-C: [CH2]C(C)=O + ON=[C]Cc1ccc(Cl)cc1 | 4.026
C-H: [CH2]C(=O)CC(Cc1ccc(Cl)cc1)=NO + [H] | 4.169
C-Cl: CC(=O)CC(Cc1cc[c]cc1)=NO + [Cl] | 4.217
C-H: CC(=O)CC(Cc1[c]cc(Cl)cc1)=NO + [H] | 4.917
C-H: CC(=O)CC(Cc1c[c]c(Cl)cc1)=NO + [H] | 4.965

**CC(=O)CC(S)=NO**

N-O: CC(=O)CC(=[N])S + [OH] | 2.763
C-C: C[C]=O + [CH2]C(S)=NO | 3.124
C-H: CC(=O)[CH]C(S)=NO + [H] | 3.647
C-S: CC(=O)C[C]=NO + [SH] | 3.666
S-H: CC(=O)CC([S])=NO + [H] | 3.671
C-C: [CH3] + O=[C]CC(S)=NO | 3.723
O-H: CC(=O)CC(S)=N[O] + [H] | 3.815
C-C: [CH2]C(C)=O + ON=[C]S | 3.971
C-H: [CH2]C(=O)CC(S)=NO + [H] | 4.170

**CC(=O)CCC(=NO)OC(C)=O**

N-O: CC(=O)CCC(=[N])OC(C)=O + [OH] | 2.815
C-O: CC(=O)CCC([O])=NO + C[C]=O | 2.850
C-C: [CH2]C(C)=O + [CH2]C(=NO)OC(C)=O | 3.226
C-C: C[C]=O + [CH2]CC(=NO)OC(C)=O | 3.727
C-C: [CH3] + CC(=O)OC(CC[C]=O)=NO | 3.752
O-H: CC(=O)CCC(=N[O])OC(C)=O + [H] | 3.796
C-H: CC(=O)C[CH]C(=NO)OC(C)=O + [H] | 3.880
C-H: CC(=O)[CH]CC(=NO)OC(C)=O + [H] | 4.043
C-O: CC(=O)CC[C]=NO + CC([O])=O | 4.156
C-C: CC(=O)CCC(=NO)O[C]=O + [CH3] | 4.185
C-H: [CH2]C(=O)CCC(=NO)OC(C)=O + [H] | 4.241
C-H: [CH2]C(=O)OC(CCC(C)=O)=NO + [H] | 4.345
C-C: [CH2]CC(C)=O + CC(=O)O[C]=NO | 4.543

**CC(=O)CCC(Cc1ccccc1)=NO**

N-O: CC(=O)CCC(=[N])Cc1ccccc1 + [OH] | 2.701
C-C: [CH2]C(C)=O + [CH2]C(Cc1ccccc1)=NO | 3.189
C-H: CC(=O)CCC([CH]c1ccccc1)=NO + [H] | 3.625
O-H: CC(=O)CCC(Cc1ccccc1)=N[O] + [H] | 3.679
C-C: [CH3] + O=[C]CCC(Cc1ccccc1)=NO | 3.721
C-C: C[C]=O + [CH2]CC(Cc1ccccc1)=NO | 3.734
C-C: CC(=O)CC[C]=NO + [CH2]c1ccccc1 | 3.744
C-H: CC(=O)C[CH]C(Cc1ccccc1)=NO + [H] | 3.926
C-H: CC(=O)[CH]CC(Cc1ccccc1)=NO + [H] | 3.978
C-C: [CH2]C(CCC(C)=O)=NO + [c]1ccccc1 | 3.981
C-H: [CH2]C(=O)CCC(Cc1ccccc1)=NO + [H] | 4.208
C-C: [CH2]CC(C)=O + ON=[C]Cc1ccccc1 | 4.325
C-H: CC(=O)CCC(Cc1c[c]ccc1)=NO + [H] | 4.874
C-H: CC(=O)CCC(Cc1cc[c]cc1)=NO + [H] | 4.894
C-H: CC(=O)CCC(Cc1[c]cccc1)=NO + [H] | 4.910

**CC(=O)CCC=NO**

N-O: CC(=O)CCC=[N] + [OH] | 2.679
C-C: [CH2]C(C)=O + [CH2]C=NO | 3.056
O-H: CC(=O)CCC=N[O] + [H] | 3.647
C-C: C[C]=O + [CH2]CC=NO | 3.677
C-C: [CH3] + O=[C]CCC=NO | 3.705
C-H: CC(=O)C[CH]C=NO + [H] | 3.719
C-H: CC(=O)[CH]CC=NO + [H] | 4.040
C-H: [CH2]C(=O)CCC=NO + [H] | 4.195
C-C: [CH2]CC(C)=O + [CH]=NO | 4.236
C-H: CC(=O)CC[C]=NO + [H] | 4.532